# Calculated reaction enthalpies from bond strengths (isolated molecules, 298.15 K, bond dissociation enthalpies in kJ/mol, ±1.8 kJ/mol)

CSCC(C)=O + Br -> CC(=O)CBr + CS; broken C-S in CSCC(C)=O 283.3, Br-H in Br 364.7; formed C-Br in CC(=O)CBr 261.6, S-H in CS 360.3; ΔH 648.0 - 621.9 = 26.1 kJ/mol